Computed electron affinities of radicals (isolated molecules, 298.15 K, ±0.6 kcal/mol)

radical,anion,electron affinity (kcal/mol)
[CH2]C(=O)c1ccc(C(C)(C)C)cn1,[CH2-]C(=O)c1ccc(C(C)(C)C)cn1,45.6